Calculated reaction thermochemistry (gas phase, 298.15 K, ±0.03 eV):

reaction: reaction enthalpy (eV), ΔG (eV)
CC(=O)c1onc(CO)c1Cl + hydrogen chloride (Cl) -> CC(=O)c1cc(CO)no1 + chlorine (ClCl): 1.021, 0.988
CC(=NO)c1cc(CO)no1 + water (O) -> CC(=O)c1cc(CO)no1 + hydroxylamine (NO): 0.515, 0.433
CC(=O)c1cc(C=O)no1 + hydrogen ([H][H]) -> CC(=O)c1cc(CO)no1: -0.788, -0.428
CC(O)(O)c1cc(CO)no1 -> CC(=O)c1cc(CO)no1 + water (O): 0.156, -0.361
O=C(CCl)c1cc(Cl)on1 + hydrogen chloride (Cl) -> CC(=O)c1cc(Cl)on1 + chlorine (ClCl): 1.001, 0.969
CN=C(C)c1cc(Cl)on1 + water (O) -> CC(=O)c1cc(Cl)on1 + methylamine (CN): -0.033, -0.112
CC(O)(C#N)c1cc(Cl)on1 -> CC(=O)c1cc(Cl)on1 + hydrogen cyanide (C#N): 0.317, -0.186
CC(O)(O)c1cc(Cl)on1 -> CC(=O)c1cc(Cl)on1 + water (O): 0.155, -0.362